**Bond lengths and angles, calculated (isolated molecules, atoms numbered as in the SMILES, hydrogens last)**

C#CCCC(=O)C[C@H](O)Cc1ccccc1

{"bond": "C1#C2", "length_angstrom": 1.205}
{"bond": "C2-C3", "length_angstrom": 1.461}
{"bond": "C3-C4", "length_angstrom": 1.524}
{"bond": "C4-C5", "length_angstrom": 1.509}
{"bond": "C5=O6", "length_angstrom": 1.216}
{"bond": "C5-C7", "length_angstrom": 1.510}
{"bond": "C7-C8", "length_angstrom": 1.521}
{"bond": "C8-O9", "length_angstrom": 1.415}
{"bond": "C8-C10", "length_angstrom": 1.523}
{"bond": "C10-C11", "length_angstrom": 1.503}
{"bond": "C11:C12", "length_angstrom": 1.394}
{"bond": "C12:C13", "length_angstrom": 1.392}
{"bond": "C13:C14", "length_angstrom": 1.390}
{"bond": "C14:C15", "length_angstrom": 1.392}
{"bond": "C15:C16", "length_angstrom": 1.390}
{"bond": "C16:C11", "length_angstrom": 1.396}

{"angle": "C1-C2-C3", "value_degrees": 178.4}
{"angle": "C2-C3-C4", "value_degrees": 111.4}
{"angle": "C3-C4-C5", "value_degrees": 112.8}
{"angle": "C4-C5-O6", "value_degrees": 121.5}
{"angle": "C4-C5-C7", "value_degrees": 116.5}
{"angle": "O6-C5-C7", "value_degrees": 122.1}
{"angle": "C5-C7-C8", "value_degrees": 113.3}
{"angle": "C7-C8-O9", "value_degrees": 111.1}
{"angle": "C7-C8-C10", "value_degrees": 111.9}
{"angle": "O9-C8-C10", "value_degrees": 106.7}
{"angle": "C8-C10-C11", "value_degrees": 112.6}
{"angle": "C10-C11-C12", "value_degrees": 121.3}
{"angle": "C10-C11-C16", "value_degrees": 120.3}
{"angle": "C12-C11-C16", "value_degrees": 118.4}

C#CCCC(=O)C[C@H](O)F

{"bond": "C1#C2", "length_angstrom": 1.205}
{"bond": "C2-C3", "length_angstrom": 1.461}
{"bond": "C3-C4", "length_angstrom": 1.523}
{"bond": "C4-C5", "length_angstrom": 1.503}
{"bond": "C5=O6", "length_angstrom": 1.216}
{"bond": "C5-C7", "length_angstrom": 1.515}
{"bond": "C7-C8", "length_angstrom": 1.520}
{"bond": "C8-O9", "length_angstrom": 1.365}
{"bond": "C8-F10", "length_angstrom": 1.397}

{"angle": "C1-C2-C3", "value_degrees": 178.6}
{"angle": "C2-C3-C4", "value_degrees": 111.4}
{"angle": "C3-C4-C5", "value_degrees": 112.9}
{"angle": "C4-C5-O6", "value_degrees": 121.8}
{"angle": "C4-C5-C7", "value_degrees": 116.9}
{"angle": "O6-C5-C7", "value_degrees": 121.3}
{"angle": "C5-C7-C8", "value_degrees": 112.3}
{"angle": "C7-C8-O9", "value_degrees": 114.3}
{"angle": "C7-C8-F10", "value_degrees": 106.3}
{"angle": "O9-C8-F10", "value_degrees": 110.3}

C=C(C)[C@H](O)CC(=O)CCC

{"bond": "C1=C2", "length_angstrom": 1.334}
{"bond": "C2-C3", "length_angstrom": 1.499}
{"bond": "C2-C4", "length_angstrom": 1.507}
{"bond": "C4-O5", "length_angstrom": 1.422}
{"bond": "C4-C6", "length_angstrom": 1.518}
{"bond": "C6-C7", "length_angstrom": 1.512}
{"bond": "C7=O8", "length_angstrom": 1.216}
{"bond": "C7-C9", "length_angstrom": 1.512}
{"bond": "C9-C10", "length_angstrom": 1.520}
{"bond": "C10-C11", "length_angstrom": 1.522}

{"angle": "C1-C2-C3", "value_degrees": 122.0}
{"angle": "C1-C2-C4", "value_degrees": 123.4}
{"angle": "C3-C2-C4", "value_degrees": 114.6}
{"angle": "C2-C4-O5", "value_degrees": 107.2}
{"angle": "C2-C4-C6", "value_degrees": 114.8}
{"angle": "O5-C4-C6", "value_degrees": 110.5}
{"angle": "C4-C6-C7", "value_degrees": 112.9}
{"angle": "C6-C7-O8", "value_degrees": 121.9}
{"angle": "C6-C7-C9", "value_degrees": 116.2}
{"angle": "O8-C7-C9", "value_degrees": 121.9}
{"angle": "C7-C9-C10", "value_degrees": 114.2}
{"angle": "C9-C10-C11", "value_degrees": 112.6}

C=C(C)[C@H](O)CC(=O)CO

{"bond": "C1=C2", "length_angstrom": 1.333}
{"bond": "C2-C3", "length_angstrom": 1.499}
{"bond": "C2-C4", "length_angstrom": 1.505}
{"bond": "C4-O5", "length_angstrom": 1.418}
{"bond": "C4-C6", "length_angstrom": 1.528}
{"bond": "C6-C7", "length_angstrom": 1.504}
{"bond": "C7=O8", "length_angstrom": 1.217}
{"bond": "C7-C9", "length_angstrom": 1.511}
{"bond": "C9-O10", "length_angstrom": 1.396}

{"angle": "C1-C2-C3", "value_degrees": 122.9}
{"angle": "C1-C2-C4", "value_degrees": 120.2}
{"angle": "C3-C2-C4", "value_degrees": 116.9}
{"angle": "C2-C4-O5", "value_degrees": 108.1}
{"angle": "C2-C4-C6", "value_degrees": 111.1}
{"angle": "O5-C4-C6", "value_degrees": 110.5}
{"angle": "C4-C6-C7", "value_degrees": 113.0}
{"angle": "C6-C7-O8", "value_degrees": 123.1}
{"angle": "C6-C7-C9", "value_degrees": 117.8}
{"angle": "O8-C7-C9", "value_degrees": 119.2}
{"angle": "C7-C9-O10", "value_degrees": 111.8}

C=C(C)[C@H](O)CC(=O)CS(C)(=O)=O

{"bond": "C1=C2", "length_angstrom": 1.333}
{"bond": "C2-C3", "length_angstrom": 1.501}
{"bond": "C2-C4", "length_angstrom": 1.505}
{"bond": "C4-O5", "length_angstrom": 1.414}
{"bond": "C4-C6", "length_angstrom": 1.526}
{"bond": "C6-C7", "length_angstrom": 1.502}
{"bond": "C7=O8", "length_angstrom": 1.215}
{"bond": "C7-C9", "length_angstrom": 1.516}
{"bond": "C9-S10", "length_angstrom": 1.788}
{"bond": "S10-C11", "length_angstrom": 1.762}
{"bond": "S10=O12", "length_angstrom": 1.435}
{"bond": "S10=O13", "length_angstrom": 1.430}

{"angle": "C1-C2-C3", "value_degrees": 122.6}
{"angle": "C1-C2-C4", "value_degrees": 121.5}
{"angle": "C3-C2-C4", "value_degrees": 115.8}
{"angle": "C2-C4-O5", "value_degrees": 109.9}
{"angle": "C2-C4-C6", "value_degrees": 110.9}
{"angle": "O5-C4-C6", "value_degrees": 110.2}
{"angle": "C4-C6-C7", "value_degrees": 112.9}
{"angle": "C6-C7-O8", "value_degrees": 123.6}
{"angle": "C6-C7-C9", "value_degrees": 116.9}
{"angle": "O8-C7-C9", "value_degrees": 119.6}
{"angle": "C7-C9-S10", "value_degrees": 110.5}
{"angle": "C9-S10-C11", "value_degrees": 103.8}
{"angle": "C9-S10-O12", "value_degrees": 107.0}
{"angle": "C9-S10-O13", "value_degrees": 107.4}

C=C(C)[C@H](O)CC(=O)C[N+](=O)[O-]

{"bond": "C1=C2", "length_angstrom": 1.333}
{"bond": "C2-C3", "length_angstrom": 1.498}
{"bond": "C2-C4", "length_angstrom": 1.505}
{"bond": "C4-O5", "length_angstrom": 1.418}
{"bond": "C4-C6", "length_angstrom": 1.528}
{"bond": "C6-C7", "length_angstrom": 1.502}
{"bond": "C7=O8", "length_angstrom": 1.210}
{"bond": "C7-C9", "length_angstrom": 1.529}
{"bond": "C9-N10", "length_angstrom": 1.485}
{"bond": "N10=O11", "length_angstrom": 1.222}
{"bond": "N10-O12", "length_angstrom": 1.222}

{"angle": "C1-C2-C3", "value_degrees": 123.0}
{"angle": "C1-C2-C4", "value_degrees": 120.1}
{"angle": "C3-C2-C4", "value_degrees": 116.8}
{"angle": "C2-C4-O5", "value_degrees": 108.2}
{"angle": "C2-C4-C6", "value_degrees": 110.7}
{"angle": "O5-C4-C6", "value_degrees": 110.6}
{"angle": "C4-C6-C7", "value_degrees": 112.4}
{"angle": "C6-C7-O8", "value_degrees": 123.9}
{"angle": "C6-C7-C9", "value_degrees": 119.5}
{"angle": "O8-C7-C9", "value_degrees": 116.6}
{"angle": "C7-C9-N10", "value_degrees": 112.4}
{"angle": "C9-N10-O11", "value_degrees": 117.2}
{"angle": "C9-N10-O12", "value_degrees": 117.1}
{"angle": "O11-N10-O12", "value_degrees": 125.7}